**Enthalpies of isomers, computed (gas phase, 298.15 K)**

**C12H13Cl (±0.6 kcal/mol)**

{"isomer": "C#C[C@H](Cl)CCCc1ccccc1", "enthalpy_above_the_lowest_of_these_kcal_per_mol": 12.6}
{"isomer": "C#C[C@H](Cl)CCc1ccc(C)cc1", "enthalpy_above_the_lowest_of_these_kcal_per_mol": 9.4}
{"isomer": "C#CCC[C@H](Cl)Cc1ccccc1", "enthalpy_above_the_lowest_of_these_kcal_per_mol": 7.9}
{"isomer": "Clc1ccc(C/C=C/C2CC2)cc1", "enthalpy_above_the_lowest_of_these_kcal_per_mol": 3.8}
{"isomer": "Clc1ccc(/C=C/C2CCC2)cc1", "enthalpy_above_the_lowest_of_these_kcal_per_mol": 0.0}

**C6H14NOP (±0.19 kcal/mol)**

{"isomer": "CO[C@H]1CN[C@H]1P(C)C", "enthalpy_above_the_lowest_of_these_kcal_per_mol": 1.2}
{"isomer": "CO[C@H]1CN[C@@H]1P(C)C", "enthalpy_above_the_lowest_of_these_kcal_per_mol": 0.0}

**C9H13NO (±0.2 kcal/mol)**

{"isomer": "C#CC/C=C\\C(=O)CN(C)C", "enthalpy_above_the_lowest_of_these_kcal_per_mol": 1.7}
{"isomer": "C#CC/C=C/C(=O)CN(C)C", "enthalpy_above_the_lowest_of_these_kcal_per_mol": 0.0}

**C9H16O2 (±0.2 kcal/mol)**

{"isomer": "C=CO[C@H](/C=C\\C(C)C)CO", "enthalpy_above_the_lowest_of_these_kcal_per_mol": 0.4}
{"isomer": "C=CO[C@H](/C=C/C(C)C)CO", "enthalpy_above_the_lowest_of_these_kcal_per_mol": 0.0}

**C14H14O2 (±0.3 kcal/mol)**

{"isomer": "CC(=O)[C@@H]1C=C[C@@H](Oc2ccccc2)C=C1", "enthalpy_above_the_lowest_of_these_kcal_per_mol": 0.1}
{"isomer": "CC(=O)[C@@H]1C=C[C@H](Oc2ccccc2)C=C1", "enthalpy_above_the_lowest_of_these_kcal_per_mol": 0.0}

**C11H11F3O2 (±0.3 kcal/mol)**

{"isomer": "COc1ccc(CO/C=C\\C(F)(F)F)cc1", "enthalpy_above_the_lowest_of_these_kcal_per_mol": 2.8}
{"isomer": "COc1ccc(CO/C=C/C(F)(F)F)cc1", "enthalpy_above_the_lowest_of_these_kcal_per_mol": 0.0}

**C10H19NS (±0.2 kcal/mol)**

{"isomer": "C1CC[C@H]2CCCS[C@H]2CNC1", "enthalpy_above_the_lowest_of_these_kcal_per_mol": 0.6}
{"isomer": "C1CC[C@H]2CCCS[C@@H]2CNC1", "enthalpy_above_the_lowest_of_these_kcal_per_mol": 0.0}

**C14H23BrN4O3Si (±0.3 kcal/mol)**

{"isomer": "CC(=O)[C@]1(N)C[C@](Br)(C[Si](C)(C)C)[C@@H]1Cc1cc([N+](=O)[O-])n[nH]1", "enthalpy_above_the_lowest_of_these_kcal_per_mol": 3.2}
{"isomer": "CC(=O)[C@]1(N)C[C@@](Br)(C[Si](C)(C)C)[C@H]1Cc1cc([N+](=O)[O-])n[nH]1", "enthalpy_above_the_lowest_of_these_kcal_per_mol": 1.8}
{"isomer": "CC(=O)[C@]1(N)C[C@@](Br)(C[Si](C)(C)C)[C@@H]1Cc1cc([N+](=O)[O-])n[nH]1", "enthalpy_above_the_lowest_of_these_kcal_per_mol": 1.4}
{"isomer": "CC(=O)[C@]1(N)C[C@](Br)(C[Si](C)(C)C)[C@H]1Cc1cc([N+](=O)[O-])n[nH]1", "enthalpy_above_the_lowest_of_these_kcal_per_mol": 0.0}